# Calculated conformers (gas phase, atoms numbered as in the SMILES, hydrogens last, from a machine-learned potential, ±0.1 kcal/mol)

## CC(C)c1ccccc1NC/C=N\c1ccncc1

| conformer | shape | energy above the lowest (kcal/mol) |
| --- | --- | --- |
| 1 | C1-C2-C4-C5 20°; C8-C9-N10-C11 -15°; C9-N10-C11-C12 82°; N10-C11-C12-N13 -152°; C12-N13-C14-C15 105° | 0.00 |
| 2 | C1-C2-C4-C5 98°; C8-C9-N10-C11 -12°; C9-N10-C11-C12 79°; N10-C11-C12-N13 -158°; C12-N13-C14-C15 -83° | 0.01 |
| 3 | C1-C2-C4-C5 -21°; C8-C9-N10-C11 14°; C9-N10-C11-C12 -80°; N10-C11-C12-N13 155°; C12-N13-C14-C15 82° | 0.02 |
| 4 | C1-C2-C4-C5 -27°; C8-C9-N10-C11 -10°; C9-N10-C11-C12 179°; N10-C11-C12-N13 148°; C12-N13-C14-C15 -106° | 1.07 |

## CC(C)c1ccccc1O[C@H]1CCCC[C@@H]1O

| conformer | shape | energy above the lowest (kcal/mol) |
| --- | --- | --- |
| 1 | C1-C2-C4-C5 22°; C8-C9-O10-C11 7°; C9-O10-C11-C12 76°; C15-C16-O17-H39 -173°; O10 on C11 equatorial; O17 on C16 equatorial | 0.00 |
| 2 | C1-C2-C4-C5 -113°; C8-C9-O10-C11 2°; C9-O10-C11-C12 81°; C15-C16-O17-H39 -171°; O10 on C11 equatorial; O17 on C16 equatorial | 0.78 |
| 3 | C1-C2-C4-C5 -60°; C8-C9-O10-C11 64°; C9-O10-C11-C12 68°; C15-C16-O17-H39 -172°; O10 on C11 equatorial; O17 on C16 equatorial | 0.91 |
| 4 | C1-C2-C4-C5 62°; C8-C9-O10-C11 -54°; C9-O10-C11-C12 159°; C15-C16-O17-H39 -173°; O10 on C11 equatorial; O17 on C16 equatorial | 2.77 |
| 5 | C1-C2-C4-C5 -116°; C8-C9-O10-C11 -1°; C9-O10-C11-C12 81°; C15-C16-O17-H39 170°; O10 on C11 axial; O17 on C16 axial | 3.05 |

## CC(C)c1ccccc1S(N)(=O)=O

| conformer | shape | energy above the lowest (kcal/mol) |
| --- | --- | --- |
| 1 | C1-C2-C4-C5 -71°; C8-C9-S10-N11 -117°; C9-S10-N11-H25 -135° | 0.00 |
| 2 | C1-C2-C4-C5 -70°; C8-C9-S10-N11 -112°; C9-S10-N11-H25 -65° | 0.54 |
| 3 | C1-C2-C4-C5 55°; C8-C9-S10-N11 2°; C9-S10-N11-H25 115° | 0.71 |
| 4 | C1-C2-C4-C5 -95°; C8-C9-S10-N11 16°; C9-S10-N11-H25 111° | 5.09 |

## CC(C)c1ccccc1SC[C@H]1C[C@](C)(Br)[C@@H]1C=O

| conformer | shape | energy above the lowest (kcal/mol) |
| --- | --- | --- |
| 1 | C1-C2-C4-C5 -95°; C8-C9-S10-C11 -44°; C9-S10-C11-C12 -56°; S10-C11-C12-C13 -164°; C14-C17-C18-O19 100° | 0.00 |
| 2 | C1-C2-C4-C5 73°; C8-C9-S10-C11 73°; C9-S10-C11-C12 66°; S10-C11-C12-C13 69°; C14-C17-C18-O19 118° | 1.06 |
| 3 | C1-C2-C4-C5 -68°; C8-C9-S10-C11 -102°; C9-S10-C11-C12 62°; S10-C11-C12-C13 173°; C14-C17-C18-O19 -106° | 1.26 |
| 4 | C1-C2-C4-C5 -66°; C8-C9-S10-C11 -112°; C9-S10-C11-C12 -154°; S10-C11-C12-C13 -52°; C14-C17-C18-O19 -135° | 1.27 |
| 5 | C1-C2-C4-C5 -75°; C8-C9-S10-C11 -66°; C9-S10-C11-C12 -76°; S10-C11-C12-C13 -177°; C14-C17-C18-O19 109° | 1.34 |

## CC(C)c1ccccc1SC[C@H]1C[C@@](C)(Br)[C@H]1C=O

| conformer | shape | energy above the lowest (kcal/mol) |
| --- | --- | --- |
| 1 | C1-C2-C4-C5 27°; C8-C9-S10-C11 -55°; C9-S10-C11-C12 -54°; S10-C11-C12-C13 -163°; C14-C17-C18-O19 70° | 0.00 |
| 2 | C1-C2-C4-C5 74°; C8-C9-S10-C11 76°; C9-S10-C11-C12 66°; S10-C11-C12-C13 68°; C14-C17-C18-O19 142° | 0.84 |
| 3 | C1-C2-C4-C5 -27°; C8-C9-S10-C11 72°; C9-S10-C11-C12 77°; S10-C11-C12-C13 175°; C14-C17-C18-O19 -111° | 1.09 |
| 4 | C1-C2-C4-C5 -98°; C8-C9-S10-C11 -64°; C9-S10-C11-C12 -69°; S10-C11-C12-C13 79°; C14-C17-C18-O19 95° | 1.19 |
| 5 | C1-C2-C4-C5 74°; C8-C9-S10-C11 79°; C9-S10-C11-C12 65°; S10-C11-C12-C13 71°; C14-C17-C18-O19 -128° | 1.76 |

## CC(C)c1ccccc1SC[C@H]1C[C@@](C)(Br)[C@@H]1C=O

| conformer | shape | energy above the lowest (kcal/mol) |
| --- | --- | --- |
| 1 | C1-C2-C4-C5 -23°; C8-C9-S10-C11 53°; C9-S10-C11-C12 70°; S10-C11-C12-C13 179°; C14-C17-C18-O19 -76° | 0.00 |
| 2 | C1-C2-C4-C5 -100°; C8-C9-S10-C11 -51°; C9-S10-C11-C12 -80°; S10-C11-C12-C13 -56°; C14-C17-C18-O19 -106° | 0.37 |
| 3 | C1-C2-C4-C5 28°; C8-C9-S10-C11 -43°; C9-S10-C11-C12 -62°; S10-C11-C12-C13 -166°; C14-C17-C18-O19 -78° | 0.71 |
| 4 | C1-C2-C4-C5 -59°; C8-C9-S10-C11 -111°; C9-S10-C11-C12 50°; S10-C11-C12-C13 64°; C14-C17-C18-O19 -110° | 0.77 |
| 5 | C1-C2-C4-C5 -62°; C8-C9-S10-C11 -115°; C9-S10-C11-C12 70°; S10-C11-C12-C13 -174°; C14-C17-C18-O19 -85° | 1.26 |